## Bonds broken and formed (calculated, gas phase, 298.15 K, bond dissociation enthalpies in kcal/mol, ±0.5 kcal/mol)

CCCC=CCOOC + C -> COC + CCCC=CCO
Broken: O-O in CCCC=CCOOC 39.3, C-H in C 104.7
Formed: O-C in COC 83.5, O-H in CCCC=CCO 105.6
ΔH = 144.0 - 189.1 = -45.1 kcal/mol